Conformers, calculated (gas phase, atoms numbered as in the SMILES, hydrogens last, ±0.004 eV)

N#C[C@H]1CN[C@H]2[C@@H]1CCC[C@]2(C#N)CCO

conformer: shape, relative energy (eV)
1: C10-C11-C14-C15 150°; C11-C14-C15-O16 70°; C14-C15-O16-H33 -176°; N5 on C6 equatorial; C3 on C7 axial; C12 on C11 axial; C14 on C11 equatorial; hydrogen bond N5-H···O16 1.99 Å, 0.000
2: C10-C11-C14-C15 178°; C11-C14-C15-O16 76°; C14-C15-O16-H33 73°; hydrogen bond N5-H···O16 2.05 Å, 0.059
3: C10-C11-C14-C15 -82°; C11-C14-C15-O16 58°; C14-C15-O16-H33 175°; N5 on C6 equatorial; C3 on C7 axial; C12 on C11 axial; C14 on C11 equatorial, 0.063
4: C10-C11-C14-C15 178°; C11-C14-C15-O16 -172°; C14-C15-O16-H33 -72°; N5 on C6 equatorial; C3 on C7 axial; C12 on C11 axial; C14 on C11 equatorial, 0.078
5: C10-C11-C14-C15 -177°; C11-C14-C15-O16 83°; C14-C15-O16-H33 -175°; N5 on C6 axial; C3 on C7 equatorial; C12 on C11 equatorial; C14 on C11 axial, 0.095

N#C[C@H]1CN[C@H]2NCO[C@H](Nc3ccc(C(F)(F)F)cc3)[C@H]21

1: O9-C10-N11-C12 57°; C10-N11-C12-C13 -172°; C14-C15-C16-F17 -148°; N5 on C6 equatorial; N11 on C10 axial; C3 on C22 axial, 0.000
2: O9-C10-N11-C12 63°; C10-N11-C12-C13 16°; C14-C15-C16-F17 29°, 0.037
3: O9-C10-N11-C12 154°; C10-N11-C12-C13 -167°; C14-C15-C16-F17 -89°, 0.063
4: O9-C10-N11-C12 78°; C10-N11-C12-C13 -21°; C14-C15-C16-F17 -22°; N5 on C6 equatorial; N11 on C10 axial; C3 on C22 axial, 0.069
5: O9-C10-N11-C12 76°; C10-N11-C12-C13 -19°; C14-C15-C16-F17 -19°; N5 on C6 equatorial; N11 on C10 axial; C3 on C22 axial, 0.075

N#C[C@H]1CN[C@H]2NCO[C@H](Nc3ccc(C(F)(F)F)cc3)[C@@H]21

1: O9-C10-N11-C12 139°; C10-N11-C12-C13 25°; C14-C15-C16-F17 -20°, 0.000
2: O9-C10-N11-C12 136°; C10-N11-C12-C13 -155°; C14-C15-C16-F17 -18°, 0.003
3: O9-C10-N11-C12 134°; C10-N11-C12-C13 28°; C14-C15-C16-F17 25°, 0.100
4: O9-C10-N11-C12 79°; C10-N11-C12-C13 156°; C14-C15-C16-F17 -33°, 0.160
5: O9-C10-N11-C12 80°; C10-N11-C12-C13 -23°; C14-C15-C16-F17 131°, 0.161

N#C[C@H]1CN[C@H]2NCO[C@@H](Nc3ccc(C(F)(F)F)cc3)[C@H]21

1: O9-C10-N11-C12 -72°; C10-N11-C12-C13 -43°; C14-C15-C16-F17 -137°; N5 on C6 equatorial; N11 on C10 equatorial; C3 on C22 axial, 0.000
2: O9-C10-N11-C12 -121°; C10-N11-C12-C13 -33°; C14-C15-C16-F17 130°; N5 on C6 equatorial; N11 on C10 equatorial; C3 on C22 axial, 0.042
3: O9-C10-N11-C12 -141°; C10-N11-C12-C13 160°; C14-C15-C16-F17 -23°; N5 on C6 equatorial; N11 on C10 equatorial; C3 on C22 axial, 0.051

N#C[C@H]1CN[C@@H]2NCO[C@H](Nc3ccc(C(F)(F)F)cc3)[C@H]21

1: O9-C10-N11-C12 81°; C10-N11-C12-C13 53°; C14-C15-C16-F17 -59°; N5 on C6 equatorial; N11 on C10 equatorial; C3 on C22 equatorial, 0.000
2: O9-C10-N11-C12 81°; C10-N11-C12-C13 -128°; C14-C15-C16-F17 -64°; N5 on C6 equatorial; N11 on C10 equatorial; C3 on C22 equatorial, 0.002
3: O9-C10-N11-C12 68°; C10-N11-C12-C13 14°; C14-C15-C16-F17 -102°; N5 on C6 equatorial; N11 on C10 equatorial; C3 on C22 equatorial, 0.009
4: O9-C10-N11-C12 -81°; C10-N11-C12-C13 43°; C14-C15-C16-F17 -71°; N5 on C6 equatorial; N11 on C10 equatorial; C3 on C22 equatorial, 0.051
5: O9-C10-N11-C12 -67°; C10-N11-C12-C13 18°; C14-C15-C16-F17 146°; N5 on C6 equatorial; N11 on C10 equatorial; C3 on C22 equatorial, 0.072

N#C[C@H]1CNC[C@H](N(CN)C(=O)Nc2cccnc2)C1

1: C6-C7-N8-C9 92°; C7-N8-C9-N10 124°; N8-C9-N10-H30 176°; C7-N8-C11-O12 3°; N8-C11-N13-C14 -178°; C2 on C3 axial; N8 on C7 equatorial; hydrogen bond N13-H···N10 2.01 Å, 0.000
2: C6-C7-N8-C9 -68°; C7-N8-C9-N10 -127°; N8-C9-N10-H30 62°; C7-N8-C11-O12 -1°; N8-C11-N13-C14 178°; C2 on C3 axial; N8 on C7 equatorial; hydrogen bond N13-H···N10 2.03 Å, 0.035
3: C6-C7-N8-C9 139°; C7-N8-C9-N10 -124°; N8-C9-N10-H30 64°; C7-N8-C11-O12 -2°; N8-C11-N13-C14 -179°; C2 on C3 axial; N8 on C7 equatorial; hydrogen bond N13-H···N10 2.02 Å, 0.056
4: C6-C7-N8-C9 -39°; C7-N8-C9-N10 -90°; N8-C9-N10-H30 -61°; C7-N8-C11-O12 165°; N8-C11-N13-C14 179°; C2 on C3 axial; N8 on C7 equatorial, 0.142
5: C6-C7-N8-C9 102°; C7-N8-C9-N10 -56°; N8-C9-N10-H30 -81°; C7-N8-C11-O12 9°; N8-C11-N13-C14 57°; C2 on C3 axial; N8 on C7 equatorial, 0.263